Enthalpies of isomers, computed (gas phase, 298.15 K, ±0.9 kJ/mol)

C6H9NO5S:

| isomer | relative enthalpy (kJ/mol) |
| --- | --- |
| COC(=O)[C@H]1C(=O)N[C@@H]1S(C)(=O)=O | 0.0 |
| COC(=O)[C@H]1C(=O)N[C@H]1S(C)(=O)=O | 4.9 |

C6H8O4:

| isomer | relative enthalpy (kJ/mol) |
| --- | --- |
| CC(=O)OCC(=O)/C=C\O | 0.0 |
| CC(=O)OCC(=O)/C=C/O | 33.1 |